# Calculated conformers (gas phase, atoms numbered as in the SMILES, hydrogens last, machine-learned potential, ±0.004 eV)

## OCCC[C@H](Cl)Br

conformer	shape	ΔE (eV)
1	H8-O1-C2-C3 -58°; O1-C2-C3-C4 -65°; C2-C3-C4-C5 64°; C3-C4-C5-Cl6 -179°	0.000
2	H8-O1-C2-C3 -176°; O1-C2-C3-C4 -52°; C2-C3-C4-C5 -52°; C3-C4-C5-Cl6 -59°	0.007
3	H8-O1-C2-C3 -179°; O1-C2-C3-C4 63°; C2-C3-C4-C5 -176°; C3-C4-C5-Cl6 -63°	0.013
4	H8-O1-C2-C3 -178°; O1-C2-C3-C4 -61°; C2-C3-C4-C5 -178°; C3-C4-C5-Cl6 61°	0.024
5	H8-O1-C2-C3 180°; O1-C2-C3-C4 -61°; C2-C3-C4-C5 -174°; C3-C4-C5-Cl6 -63°	0.035

## OCCCC[C@H](Cl)C1CCC1

conformer	shape	ΔE (eV)
1	H12-O1-C2-C3 64°; O1-C2-C3-C4 178°; C2-C3-C4-C5 -173°; C3-C4-C5-C6 -58°; C4-C5-C6-Cl7 -58°	0.000
2	H12-O1-C2-C3 62°; O1-C2-C3-C4 54°; C2-C3-C4-C5 61°; C3-C4-C5-C6 178°; C4-C5-C6-Cl7 -64°	0.001
3	H12-O1-C2-C3 71°; O1-C2-C3-C4 -68°; C2-C3-C4-C5 113°; C3-C4-C5-C6 -65°; C4-C5-C6-Cl7 -64°	0.004
4	H12-O1-C2-C3 -65°; O1-C2-C3-C4 66°; C2-C3-C4-C5 179°; C3-C4-C5-C6 -176°; C4-C5-C6-Cl7 -63°	0.025
5	H12-O1-C2-C3 -180°; O1-C2-C3-C4 -178°; C2-C3-C4-C5 179°; C3-C4-C5-C6 -176°; C4-C5-C6-Cl7 -63°	0.025